**Effects of one substituent, computed (isolated molecules, 298.15 K, machine-learned potential, ±2 kJ/mol)**

**Bond dissociation enthalpy**

{"substituent": "isopropyl", "molecule": "CC#Cc1cccc(CC(C)C)c1", "product": "CC#Cc1cc[c]c(CC(C)C)c1 + [H]", "bond_dissociation_enthalpy_kj_per_mol": 472}
{"substituent": "H", "molecule": "CC#Cc1cccc(C)c1", "product": "CC#Cc1cc[c]c(C)c1 + [H]", "bond_dissociation_enthalpy_kj_per_mol": 472}
{"substituent": "4-chlorophenyl", "molecule": "CC#Cc1cccc(Cc2ccc(Cl)cc2)c1", "product": "CC#Cc1cc[c]c(Cc2ccc(Cl)cc2)c1 + [H]", "bond_dissociation_enthalpy_kj_per_mol": 473}
{"substituent": "4-pyridyl", "molecule": "CC#Cc1cccc(Cc2ccncc2)c1", "product": "CC#Cc1cc[c]c(Cc2ccncc2)c1 + [H]", "bond_dissociation_enthalpy_kj_per_mol": 473}
{"substituent": "propynyl", "molecule": "CC#CCc1cccc(C#CC)c1", "product": "CC#CCc1[c]ccc(C#CC)c1 + [H]", "bond_dissociation_enthalpy_kj_per_mol": 473}
{"substituent": "carbamoyl", "molecule": "CC#Cc1cccc(CC(N)=O)c1", "product": "CC#Cc1cc[c]c(CC(N)=O)c1 + [H]", "bond_dissociation_enthalpy_kj_per_mol": 474}
{"substituent": "chloro", "molecule": "CC#Cc1cccc(CCl)c1", "product": "CC#Cc1cc[c]c(CCl)c1 + [H]", "bond_dissociation_enthalpy_kj_per_mol": 475}

**Proton affinity**

{"substituent": "nitro", "molecule": "O=[N+]([O-])C1CN(c2ccccc2)CCO1", "product": "O=[N+]([O-])C1CN(c2ccccc2)CC[OH+]1", "proton_affinity_kj_per_mol": 767}
{"substituent": "cyano", "molecule": "N#CC1CN(c2ccccc2)CCO1", "product": "N#CC1CN(c2ccccc2)CC[OH+]1", "proton_affinity_kj_per_mol": 767}
{"substituent": "ethynyl", "molecule": "C#CC1CN(c2ccccc2)CCO1", "product": "C#CC1CN(c2ccccc2)CC[OH+]1", "proton_affinity_kj_per_mol": 818}
{"substituent": "methyl", "molecule": "CC1CN(c2ccccc2)CCO1", "product": "CC1CN(c2ccccc2)CC[OH+]1", "proton_affinity_kj_per_mol": 829}
{"substituent": "acetyl", "molecule": "CC(=O)C1CN(c2ccccc2)CCO1", "product": "CC(=O)C1CN(c2ccccc2)CC[OH+]1", "proton_affinity_kj_per_mol": 842}
{"substituent": "tert-butyl", "molecule": "CC(C)(C)C1CN(c2ccccc2)CCO1", "product": "CC(C)(C)C1CN(c2ccccc2)CC[OH+]1", "proton_affinity_kj_per_mol": 844}
{"substituent": "cyclopropyl", "molecule": "c1ccc(N2CCOC(C3CC3)C2)cc1", "product": "c1ccc(N2CC[OH+]C(C3CC3)C2)cc1", "proton_affinity_kj_per_mol": 847}
{"substituent": "phenyl", "molecule": "c1ccc(C2CN(c3ccccc3)CCO2)cc1", "product": "c1ccc(C2CN(c3ccccc3)CC[OH+]2)cc1", "proton_affinity_kj_per_mol": 865}